## Reaction energies, calculated (gas phase, 298.15 K, from a machine-learned potential, ±0.6 kcal/mol)

{"reaction": "CC(C)C(F)(F)F + ClCl ⇌ CC(C)(Cl)C(F)(F)F + Cl", "type": "chlorination of a saturated carbon", "reaction_enthalpy_kcal_per_mol": -27.7}
{"reaction": "CC(C)C(F)(F)F + ClCl ⇌ CC(CCl)C(F)(F)F + Cl", "type": "chlorination of a saturated carbon", "reaction_enthalpy_kcal_per_mol": -26.4}
{"reaction": "CC(C)C(F)(F)F + C ⇌ CC + CCC(F)(F)F", "type": "exchange of groups with methane", "reaction_enthalpy_kcal_per_mol": 4.0}
{"reaction": "CC(C)CC(C)Br ⇌ CC=CC(C)C + Br", "type": "loss of hydrogen bromide", "reaction_enthalpy_kcal_per_mol": 17.7}
{"reaction": "CC(C)CC(C)Br ⇌ C=CCC(C)C + Br", "type": "loss of hydrogen bromide", "reaction_enthalpy_kcal_per_mol": 19.7}
{"reaction": "CC(C)CC(C)Br + ClCl ⇌ CC(C)CC(Br)CCl + Cl", "type": "chlorination of a saturated carbon", "reaction_enthalpy_kcal_per_mol": -27.8}
{"reaction": "CC(C)CC(C)Br + N ⇌ CC(C)CC(C)N + Br", "type": "exchange of bromine for amino", "reaction_enthalpy_kcal_per_mol": 6.1}
{"reaction": "CC(C)CC(C)Br + Cl ⇌ CC(C)CC(C)Cl + Br", "type": "exchange of bromine for chlorine", "reaction_enthalpy_kcal_per_mol": 1.9}
{"reaction": "CC(C)CC(C)Br + ClCl ⇌ CC(C)C(Cl)C(C)Br + Cl", "type": "chlorination of a saturated carbon", "reaction_enthalpy_kcal_per_mol": -29.8}
{"reaction": "CC(C)CC(C)Br + C ⇌ CC + CC(C)CCBr", "type": "exchange of groups with methane", "reaction_enthalpy_kcal_per_mol": 5.7}
{"reaction": "CC(C)CC(C)C(=O)O + ClCl ⇌ CC(C)C(Cl)C(C)C(=O)O + Cl", "type": "chlorination of a saturated carbon", "reaction_enthalpy_kcal_per_mol": -30.2}
{"reaction": "CC(C)CC(C)C(=O)O ⇌ CCCC(C)C + O=C=O", "type": "loss of carbon dioxide", "reaction_enthalpy_kcal_per_mol": -5.3}
{"reaction": "CC(C)CC(C)C(=O)O + C ⇌ CC(C)C + CC(C)C(=O)O", "type": "exchange of groups with methane", "reaction_enthalpy_kcal_per_mol": 2.4}
{"reaction": "CC(C)CC(C)C(=O)O + C ⇌ CC + CCCC(C)C(=O)O", "type": "exchange of groups with methane", "reaction_enthalpy_kcal_per_mol": 4.0}
{"reaction": "CC(C)CC(C)C(=O)O + CO ⇌ COC(=O)C(C)CC(C)C + O", "type": "esterification with methanol", "reaction_enthalpy_kcal_per_mol": -5.2}
{"reaction": "CC(C)CC(C)C(=O)O + CN ⇌ CNC(=O)C(C)CC(C)C + O", "type": "condensation of the acid with methylamine", "reaction_enthalpy_kcal_per_mol": -6.7}
{"reaction": "CC(C)CC(C)C(=O)O + ClCl ⇌ CC(C)CC(C)(Cl)C(=O)O + Cl", "type": "chlorination of a saturated carbon", "reaction_enthalpy_kcal_per_mol": -27.5}
{"reaction": "CC(C)CC(C)C1CC1 + [H][H] ⇌ CCCC(C)CC(C)C", "type": "opening of the three-membered ring with hydrogen", "reaction_enthalpy_kcal_per_mol": -35.0}
{"reaction": "CC(C)CC(C)C1CC1 + C ⇌ CC + CCCC(C)C1CC1", "type": "exchange of groups with methane", "reaction_enthalpy_kcal_per_mol": 4.2}
{"reaction": "CC(C)CC(C)C1CC1 + ClCl ⇌ CC(CC(C)(C)Cl)C1CC1 + Cl", "type": "chlorination of a saturated carbon", "reaction_enthalpy_kcal_per_mol": -32.5}
{"reaction": "CC(C)CC(C)C1CC1 + [H][H] ⇌ CC(C)CC(C)C(C)C", "type": "opening of the three-membered ring with hydrogen", "reaction_enthalpy_kcal_per_mol": -35.6}
{"reaction": "CC(C)CC(C)C1CC1 + C ⇌ CC(C)C + CC(C)C1CC1", "type": "exchange of groups with methane", "reaction_enthalpy_kcal_per_mol": 1.9}
{"reaction": "CC(C)CC(C)C1CC1 + ClCl ⇌ CC(C)CC(CCl)C1CC1 + Cl", "type": "chlorination of a saturated carbon", "reaction_enthalpy_kcal_per_mol": -29.3}